## Computed bond dissociation enthalpies (isolated molecules, 298.15 K, machine-learned potential, ±0.4 kcal/mol)

### Fc1ccc(C=Cc2ccc(F)cc2)cc1

bond	radicals formed	bond dissociation enthalpy (kcal/mol)
C-F	[F] (fluorine atom) + Fc1ccc(C=Cc2cc[c]cc2)cc1	126.6
C-C	Fc1cc[c]cc1 + [CH]=Cc1ccc(F)cc1	117.6
C-H	Fc1[c]cc(C=Cc2ccc(F)cc2)cc1 + [H] (hydrogen atom)	115.0
C-H	Fc1c[c]c(C=Cc2ccc(F)cc2)cc1 + [H] (hydrogen atom)	112.2
C-H	Fc1ccc([C]=Cc2ccc(F)cc2)cc1 + [H] (hydrogen atom)	104.0

### N#CC=CB(O)O

bond	radicals formed	bond dissociation enthalpy (kcal/mol)
B-O	N#CC=C[B]O + [OH] (hydroxyl radical)	150.1
C-C	[C]#N + [CH]=CB(O)O	130.8
C-B	[CH]=CC#N + O[B]O	119.7
O-H	N#CC=CB([O])O + [H] (hydrogen atom)	118.3
C-H	N#CC=[C]B(O)O + [H] (hydrogen atom)	108.3
C-H	N#C[C]=CB(O)O + [H] (hydrogen atom)	105.3

### N#CC=CC(N)=O

bond	radicals formed	bond dissociation enthalpy (kcal/mol)
C-C	[C]#N + [CH]=CC(N)=O	130.8
N-H	N#CC=CC([NH])=O + [H] (hydrogen atom)	113.0
C-H	N#CC=[C]C(N)=O + [H] (hydrogen atom)	112.0
C-H	N#C[C]=CC(N)=O + [H] (hydrogen atom)	107.0
C-C	[CH]=CC#N + N[C]=O	100.6
C-N	N#CC=C[C]=O + [NH2] (amino radical)	100.4

### N#CC=CC1CC1

bond	radicals formed	bond dissociation enthalpy (kcal/mol)
C-C	[C]#N + [CH]=CC1CC1	132.4
C-C	[CH]=CC#N + [CH]1CC1	113.7
C-H	N#CC=[C]C1CC1 + [H] (hydrogen atom)	107.7
C-H	N#CC=CC1[CH]C1 + [H] (hydrogen atom)	107.4
C-H	N#C[C]=CC1CC1 + [H] (hydrogen atom)	106.5
C-H	N#CC=C[C]1CC1 + [H] (hydrogen atom)	91.7

### N#CC=CC1CCC1

bond	radicals formed	bond dissociation enthalpy (kcal/mol)
C-C	[C]#N + [CH]=CC1CCC1	133.6
C-H	N#CC=[C]C1CCC1 + [H] (hydrogen atom)	109.6
C-H	N#C[C]=CC1CCC1 + [H] (hydrogen atom)	107.1
C-C	[CH]=CC#N + [CH]1CCC1	106.3
C-H	N#CC=CC1[CH]CC1 + [H] (hydrogen atom)	100.8
C-H	N#CC=CC1C[CH]C1 + [H] (hydrogen atom)	100.5
C-H	N#CC=C[C]1CCC1 + [H] (hydrogen atom)	81.7

### N#CC=CC=[N+]=[N-]

bond	radicals formed	bond dissociation enthalpy (kcal/mol)
C-C	[C]#N + [CH]=CC=[N+]=[N-]	136.1
C-H	N#C[C]=CC=[N+]=[N-] + [H] (hydrogen atom)	109.2
C-C	[CH]=CC#N + [CH]=[N+]=[N-]	108.1
C-H	N#CC=[C]C=[N+]=[N-] + [H] (hydrogen atom)	107.6
C-H	N#CC=C[C]=[N+]=[N-] + [H] (hydrogen atom)	97.0